## Heats of reaction, computed (gas phase, 298.15 K, machine-learned potential, ±1.9 kJ/mol)

reaction: type; reaction enthalpy (kJ/mol); Gibbs energy of reaction (kJ/mol); log10 K
- CC#C[N+](=O)[O-] + [H][H] → CC=C[N+](=O)[O-]: hydrogenation of the C#C bond to C=C; -239.1; -197.5; 34.6
- CC#C[N+](=O)[O-] + C → C#C[N+](=O)[O-] + CC: exchange of groups with methane; 40.7; 43.7; -7.7